A relaxed molecule: calculated positions (Å); atoms in the order of the SMILES, hydrogens last

CC[C@@H]1C(=O)N[C@@H]1CN:

atom  x (Å)   y (Å)   z (Å)
C1    -2.184  -1.879  0.364
C2    -1.411  -0.566  0.329
C3    -0.232  -0.653  -0.623
C4    0.978   -1.463  -0.114
O5    1.149   -2.573  0.319
N6    1.817   -0.401  -0.312
C7    0.773   0.532   -0.728
C8    0.597   1.708   0.204
N9    1.814   2.518   0.166
H10   -1.528  -2.697  0.657
H11   -2.594  -2.112  -0.619
H12   -3.011  -1.826  1.070
H13   -2.070  0.249   0.021
H14   -1.059  -0.327  1.334
H15   -0.560  -1.001  -1.604
H16   2.767   -0.232  -0.024
H17   0.919   0.891   -1.750
H18   -0.312  2.256   -0.074
H19   0.469   1.345   1.223
H20   1.888   3.001   -0.720
H21   1.792   3.230   0.883